Electron affinities of radicals, computed (isolated molecules, 298.15 K, machine-learned potential, ±0.5 kcal/mol)

radical	anion	electron affinity (kcal/mol)
O=C(O)[CH]CF	O=C(O)[CH-]CF	52.2
O=C(O)[CH]COc1ccccc1	O=C(O)[CH-]COc1ccccc1	55.5
O=C(O)[CH]CN[N+](=O)[O-]	O=C(O)[CH-]CN[N+](=O)[O-]	60.6
[O]C(=O)CCF	O=C([O-])CCF	84.9
[O]C(=O)CCOc1ccccc1	O=C([O-])CCOc1ccccc1	85.5
[O]C(=O)CCOC(F)(F)F	O=C([O-])CCOC(F)(F)F	89.4
[O]C(=O)CCN[N+](=O)[O-]	O=C([O-])CCN[N+](=O)[O-]	98.3